# Conformers of C=C[C@H](F)S/C=C\S, calculated (isolated molecules, atoms numbered as in the SMILES, hydrogens last, from a machine-learned potential, ±0.004 eV)

conformer: shape | ΔE (eV)
1: C1-C2-C3-F4 6°; C2-C3-S5-C6 54°; C3-S5-C6-C7 144°; C6-C7-S8-H15 -8° | 0.000
2: C1-C2-C3-F4 8°; C2-C3-S5-C6 -169°; C3-S5-C6-C7 139°; C6-C7-S8-H15 -5° | 0.001
3: C1-C2-C3-F4 -120°; C2-C3-S5-C6 58°; C3-S5-C6-C7 -118°; C6-C7-S8-H15 2° | 0.023
4: C1-C2-C3-F4 141°; C2-C3-S5-C6 59°; C3-S5-C6-C7 -139°; C6-C7-S8-H15 3° | 0.035
5: C1-C2-C3-F4 9°; C2-C3-S5-C6 -168°; C3-S5-C6-C7 148°; C6-C7-S8-H15 -174° | 0.039